**Calculated conformers (isolated molecules, atoms numbered as in the SMILES, hydrogens last, machine-learned potential, ±0.1 kcal/mol)**

CP(C)C[SiH2]C(=O)O:

| conformer | shape | ΔE (kcal/mol) |
| --- | --- | --- |
| 1 | C1-P2-C4-Si5 -162°; P2-C4-Si5-C6 88°; C4-Si5-C6-O7 27°; Si5-C6-O8-H19 -178° | 0.00 |
| 2 | C1-P2-C4-Si5 -178°; P2-C4-Si5-C6 177°; C4-Si5-C6-O7 -9°; Si5-C6-O8-H19 179° | 0.40 |
| 3 | C1-P2-C4-Si5 -68°; P2-C4-Si5-C6 78°; C4-Si5-C6-O7 -131°; Si5-C6-O8-H19 178° | 0.67 |
| 4 | C1-P2-C4-Si5 -79°; P2-C4-Si5-C6 -64°; C4-Si5-C6-O7 142°; Si5-C6-O8-H19 -180° | 0.70 |
| 5 | C1-P2-C4-Si5 -179°; P2-C4-Si5-C6 179°; C4-Si5-C6-O7 179°; Si5-C6-O8-H19 180° | 0.89 |

CP(C)C[SiH2]C(N)=O:

| conformer | shape | ΔE (kcal/mol) |
| --- | --- | --- |
| 1 | C1-P2-C4-Si5 -179°; P2-C4-Si5-C6 -61°; C4-Si5-C6-N7 25°; Si5-C6-N7-H19 175° | 0.00 |
| 2 | C1-P2-C4-Si5 -167°; P2-C4-Si5-C6 83°; C4-Si5-C6-N7 -139°; Si5-C6-N7-H19 -178° | 0.81 |
| 3 | C1-P2-C4-Si5 -85°; P2-C4-Si5-C6 -75°; C4-Si5-C6-N7 132°; Si5-C6-N7-H19 -175° | 1.05 |

CP(C)C[SiH2]Oc1ccccc1:

| conformer | shape | ΔE (kcal/mol) |
| --- | --- | --- |
| 1 | C1-P2-C4-Si5 78°; P2-C4-Si5-O6 -60°; C4-Si5-O6-C7 -64°; Si5-O6-C7-C8 170° | 0.00 |
| 2 | C1-P2-C4-Si5 176°; P2-C4-Si5-O6 61°; C4-Si5-O6-C7 -88°; Si5-O6-C7-C8 -174° | 0.24 |
| 3 | C1-P2-C4-Si5 80°; P2-C4-Si5-O6 -65°; C4-Si5-O6-C7 178°; Si5-O6-C7-C8 -5° | 0.37 |
| 4 | C1-P2-C4-Si5 179°; P2-C4-Si5-O6 165°; C4-Si5-O6-C7 -59°; Si5-O6-C7-C8 161° | 0.74 |
| 5 | C1-P2-C4-Si5 180°; P2-C4-Si5-O6 176°; C4-Si5-O6-C7 178°; Si5-O6-C7-C8 -178° | 0.87 |

CP(C)C[SiH2][N+](=O)[O-]:

| conformer | shape | ΔE (kcal/mol) |
| --- | --- | --- |
| 1 | C1-P2-C4-Si5 -67°; P2-C4-Si5-N6 80°; C4-Si5-N6-O7 -134° | 0.00 |
| 2 | C1-P2-C4-Si5 -82°; P2-C4-Si5-N6 178°; C4-Si5-N6-O7 -128° | 0.53 |
| 3 | C1-P2-C4-Si5 -80°; P2-C4-Si5-N6 171°; C4-Si5-N6-O7 -49° | 0.54 |
| 4 | C1-P2-C4-Si5 -83°; P2-C4-Si5-N6 -69°; C4-Si5-N6-O7 -39° | 0.73 |
| 5 | C1-P2-C4-Si5 38°; P2-C4-Si5-N6 -77°; C4-Si5-N6-O7 148° | 0.86 |

CP(C)[SiH2]CBr:

| conformer | shape | ΔE (kcal/mol) |
| --- | --- | --- |
| 1 | C1-P2-Si4-C5 -89°; P2-Si4-C5-Br6 64° | 0.00 |
| 2 | C1-P2-Si4-C5 -75°; P2-Si4-C5-Br6 179° | 0.45 |
| 3 | C1-P2-Si4-C5 27°; P2-Si4-C5-Br6 64° | 0.49 |
| 4 | C1-P2-Si4-C5 51°; P2-Si4-C5-Br6 180° | 0.61 |

CP(C)[SiH2]Cc1ccc(Cl)cc1:

| conformer | shape | ΔE (kcal/mol) |
| --- | --- | --- |
| 1 | C1-P2-Si4-C5 86°; P2-Si4-C5-C6 -51°; Si4-C5-C6-C7 -80° | 0.00 |
| 2 | C1-P2-Si4-C5 41°; P2-Si4-C5-C6 56°; Si4-C5-C6-C7 -112° | 1.28 |
| 3 | C1-P2-Si4-C5 -70°; P2-Si4-C5-C6 -66°; Si4-C5-C6-C7 89° | 1.66 |
| 4 | C1-P2-Si4-C5 -173°; P2-Si4-C5-C6 -179°; Si4-C5-C6-C7 -90° | 1.67 |
| 5 | C1-P2-Si4-C5 51°; P2-Si4-C5-C6 180°; Si4-C5-C6-C7 -89° | 1.88 |